Proton affinities (computed, gas phase, 298.15 K):

NS(=O)(=O)c1cccc(OC(=O)c2cncc(S(N)(=O)=O)c2)c1 (±0.8 kcal/mol):

| ion formed | atom | proton affinity (kcal/mol) |
| --- | --- | --- |
| NS(=O)(=O)c1cccc(OC(=O)c2c[nH+]cc(S(N)(=O)=O)c2)c1 | N | 214.1 |
| NS(=O)(=O)c1cccc(OC(=O)c2cncc(S(N)(=O)=[OH+])c2)c1 | O | 197.9 |
| NS(=O)(=O)c1cccc(OC(=[OH+])c2cncc(S(N)(=O)=O)c2)c1 | O | 195.3 |
| NS(=O)(=O)c1cncc(C(=O)Oc2cccc(S(N)(=O)=[OH+])c2)c1 | O | 194.4 |

CCCP (±0.4 kcal/mol):

| ion formed | atom | proton affinity (kcal/mol) |
| --- | --- | --- |
| CCC[PH3+] | P | 207.5 |

CC(C#N)CC(C)(CCCO)c1cnnnc1C#N (±0.7 kcal/mol):

| ion formed | atom | proton affinity (kcal/mol) |
| --- | --- | --- |
| CC(C#N)CC(C)(CCCO)c1cn[nH+]nc1C#N | N | 217.3 |
| CC(C#N)CC(C)(CCCO)c1c[nH+]nnc1C#N | N | 215.2 |
| CC(C#N)CC(C)(CCCO)c1cnn[nH+]c1C#N | N | 213.3 |
| CC(C#N)CC(C)(CCC[OH2+])c1cnnnc1C#N | O | 200.3 |
| CC(C#[NH+])CC(C)(CCCO)c1cnnnc1C#N | N | 192.8 |
| CC(C#N)CC(C)(CCCO)c1cnnnc1C#[NH+] | N | 191.8 |

COCC1CCCC1 (±0.5 kcal/mol):

| ion formed | atom | proton affinity (kcal/mol) |
| --- | --- | --- |
| C[OH+]CC1CCCC1 | O | 197.8 |

NCCNC(=O)c1cccc(C(N)=O)c1 (±0.6 kcal/mol):

| ion formed | atom | proton affinity (kcal/mol) |
| --- | --- | --- |
| NC(=O)c1cccc(C(=O)NCC[NH3+])c1 | N | 234.1 |
| NCCNC(=O)c1cccc(C(N)=[OH+])c1 | O | 216.8 |

FC1CC(S)CO1 (±0.4 kcal/mol):

| ion formed | atom | proton affinity (kcal/mol) |
| --- | --- | --- |
| FC1CC([SH2+])CO1 | S | 188.3 |
| FC1CC(S)C[OH+]1 | O | 183.8 |